Isomers, computed (gas phase, 298.15 K, ±0.02 eV)

**C12H19NO**

{"isomer": "CCc1cc2c(n1C(C)(C)C)OCC2", "relative_enthalpy_ev": 1.516}
{"isomer": "NC[C@H](CCO)CCc1ccccc1", "relative_enthalpy_ev": 0.554}
{"isomer": "CC(C)(C)c1cccc(NCCO)c1", "relative_enthalpy_ev": 0.516}
{"isomer": "CC(C)(C)[C@](N)(O)Cc1ccccc1", "relative_enthalpy_ev": 0.000}

**C14H15N5OS**

{"isomer": "N#C[C@]12CCC[C@H](C=O)[C@@H]1CN(C#Cc1nsc(N)n1)C2", "relative_enthalpy_ev": 0.201}
{"isomer": "N#C[C@]12CCC[C@@H](C=O)[C@@H]1CN(C#Cc1nsc(N)n1)C2", "relative_enthalpy_ev": 0.051}
{"isomer": "N#C[C@]12CCC[C@H](C=O)[C@H]1CN(C#Cc1nsc(N)n1)C2", "relative_enthalpy_ev": 0.051}
{"isomer": "N#C[C@]12CCC[C@@H](C=O)[C@H]1CN(C#Cc1nsc(N)n1)C2", "relative_enthalpy_ev": 0.000}